**Isomers, calculated (gas phase, 298.15 K, ±0.2 kcal/mol)**

C3H4O

isomer: relative enthalpy (kcal/mol)
C=CC=O: 0.0
CC=C=O: 0.7
C=C=CO: 24.7
C#CCO: 28.0
CC#CO: 29.9
OC1C=C1: 41.2
C#COC: 42.7
OC1=CC1: 43.4

C11H14N2O3

CN(C)CO/C=C\c1ccc([N+](=O)[O-])cc1: 0.0
CN(C)CO/C=C/c1ccc([N+](=O)[O-])cc1: 1.5